# Computed conformers (gas phase, atoms numbered as in the SMILES, hydrogens last, ±0.1 kcal/mol)

## CC(=O)C(=O)Cc1ccc(C#N)cc1

conformer,shape,energy above the lowest (kcal/mol)
1,C1-C2-C4-O5 7°; C2-C4-C6-C7 80°; C4-C6-C7-C8 -97°,0.00
2,C1-C2-C4-O5 -8°; C2-C4-C6-C7 -79°; C4-C6-C7-C8 -76°,0.01
3,C1-C2-C4-O5 -2°; C2-C4-C6-C7 -173°; C4-C6-C7-C8 -78°,1.00

## CS(=O)(=O)C[SiH2]O

conformer,shape,energy above the lowest (kcal/mol)
1,C1-S2-C5-Si6 167°; S2-C5-Si6-O7 -63°; C5-Si6-O7-H15 43°; hydrogen bond O7-H···O3 2.14 Å,0.00
2,C1-S2-C5-Si6 -76°; S2-C5-Si6-O7 -59°; C5-Si6-O7-H15 42°; hydrogen bond O7-H···O3 2.10 Å,0.21
3,C1-S2-C5-Si6 -78°; S2-C5-Si6-O7 59°; C5-Si6-O7-H15 -167°,2.95
4,C1-S2-C5-Si6 -179°; S2-C5-Si6-O7 -179°; C5-Si6-O7-H15 180°,3.65
5,C1-S2-C5-Si6 -80°; S2-C5-Si6-O7 164°; C5-Si6-O7-H15 97°,3.86

## CC(=O)C[C@@H](Cl)CCC(=O)O

conformer,shape,energy above the lowest (kcal/mol)
1,C1-C2-C4-C5 -129°; C2-C4-C5-Cl6 64°; C4-C5-C7-C8 176°; C5-C7-C8-C9 -69°; C7-C8-C9-O10 -7°,0.00
2,C1-C2-C4-C5 -129°; C2-C4-C5-Cl6 66°; C4-C5-C7-C8 178°; C5-C7-C8-C9 -177°; C7-C8-C9-O10 0°,0.28
3,C1-C2-C4-C5 171°; C2-C4-C5-Cl6 170°; C4-C5-C7-C8 -56°; C5-C7-C8-C9 -171°; C7-C8-C9-O10 6°,1.08
4,C1-C2-C4-C5 173°; C2-C4-C5-Cl6 167°; C4-C5-C7-C8 177°; C5-C7-C8-C9 -176°; C7-C8-C9-O10 135°,1.12
5,C1-C2-C4-C5 177°; C2-C4-C5-Cl6 154°; C4-C5-C7-C8 64°; C5-C7-C8-C9 65°; C7-C8-C9-O10 13°,1.21

## CC(=O)/C=N\N

conformer,shape,energy above the lowest (kcal/mol)
1,C1-C2-C4-N5 178°; C4-N5-N6-H11 -2°; hydrogen bond N6-H···O3 1.87 Å,0.00
2,C1-C2-C4-N5 65°; C4-N5-N6-H11 162°,8.88

## NC(=O)C[C@@H](CC[N+](=O)[O-])C(=O)O

conformer,shape,energy above the lowest (kcal/mol)
1,H14-N1-C2-O3 -5°; N1-C2-C4-C5 -86°; C2-C4-C5-C6 -45°; C4-C5-C6-C7 -57°; C5-C6-C7-N8 -61°; hydrogen bond N1-H···O12 2.14 Å,0.00
2,H14-N1-C2-O3 162°; N1-C2-C4-C5 169°; C2-C4-C5-C6 -75°; C4-C5-C6-C7 70°; C5-C6-C7-N8 -83°,1.16
3,H14-N1-C2-O3 167°; N1-C2-C4-C5 131°; C2-C4-C5-C6 -46°; C4-C5-C6-C7 -69°; C5-C6-C7-N8 79°; hydrogen bond O13-H···O3 1.64 Å,1.24
4,H14-N1-C2-O3 1°; N1-C2-C4-C5 -89°; C2-C4-C5-C6 -54°; C4-C5-C6-C7 -54°; C5-C6-C7-N8 -61°,2.06
5,H14-N1-C2-O3 -8°; N1-C2-C4-C5 174°; C2-C4-C5-C6 -65°; C4-C5-C6-C7 -156°; C5-C6-C7-N8 62°,2.45

## O=C(O)c1ccc(C2CC2)cc1CO

conformer,shape,energy above the lowest (kcal/mol)
1,O1-C2-O3-H15 -1°; O1-C2-C4-C5 163°; C6-C7-C8-C9 -145°; C11-C12-C13-O14 -107°; C12-C13-O14-H26 -74°; hydrogen bond O14-H···O1 1.98 Å,0.00
2,O1-C2-O3-H15 -1°; O1-C2-C4-C5 164°; C6-C7-C8-C9 -35°; C11-C12-C13-O14 -107°; C12-C13-O14-H26 -75°; hydrogen bond O14-H···O1 1.98 Å,0.07
3,O1-C2-O3-H15 -1°; O1-C2-C4-C5 163°; C6-C7-C8-C9 54°; C11-C12-C13-O14 -107°; C12-C13-O14-H26 -75°; hydrogen bond O14-H···O1 1.98 Å,1.47
4,O1-C2-O3-H15 0°; O1-C2-C4-C5 -180°; C6-C7-C8-C9 126°; C11-C12-C13-O14 1°; C12-C13-O14-H26 180°,3.62
5,O1-C2-O3-H15 -1°; O1-C2-C4-C5 173°; C6-C7-C8-C9 126°; C11-C12-C13-O14 6°; C12-C13-O14-H26 77°,4.01